# Bond lengths and angles (computed, gas phase, atoms numbered as in the SMILES, hydrogens last)

## C=C[C@H](CC(=O)O)OC(=O)CC(C)C

bond	length (Å)
C1=C2	1.330
C2-C3	1.494
C3-C4	1.523
C4-C5	1.503
C5=O6	1.202
C5-O7	1.348
C3-O8	1.444
O8-C9	1.349
C9=O10	1.205
C9-C11	1.503
C11-C12	1.532
C12-C13	1.522
C12-C14	1.523
C1-H15	1.080
C1-H16	1.081
C2-H17	1.084
C3-H18	1.088
C4-H19	1.089
C4-H20	1.091
O7-H21	0.966
C11-H22	1.089
C11-H23	1.091
C12-H24	1.092
C13-H25	1.091
C13-H26	1.090
C13-H27	1.090
C14-H28	1.090
C14-H29	1.091
C14-H30	1.090

angle	value (degrees)
C1-C2-C3	123.3
C2-C3-C4	112.3
C2-C3-O8	106.0
C4-C3-O8	108.8
C3-C4-C5	111.6
C4-C5-O6	125.8
C4-C5-O7	111.5
O6-C5-O7	122.7
C3-O8-C9	116.0
O8-C9-O10	123.4
O8-C9-C11	110.9
O10-C9-C11	125.7
C9-C11-C12	112.6
C11-C12-C13	109.7

## C=C[C@H](CC(=O)O)OC(=O)CCCl

bond	length (Å)
C1=C2	1.331
C2-C3	1.495
C3-C4	1.513
C4-C5	1.505
C5=O6	1.202
C5-O7	1.348
C3-O8	1.447
O8-C9	1.345
C9=O10	1.203
C9-C11	1.506
C11-C12	1.512
C12-Cl13	1.785
C1-H14	1.081
C1-H15	1.080
C2-H16	1.085
C3-H17	1.087
C4-H18	1.091
C4-H19	1.089
O7-H20	0.966
C11-H21	1.090
C11-H22	1.089
C12-H23	1.084
C12-H24	1.085

angle	value (degrees)
C1-C2-C3	122.9
C2-C3-C4	112.3
C2-C3-O8	109.4
C4-C3-O8	105.3
C3-C4-C5	112.0
C4-C5-O6	125.7
C4-C5-O7	111.4
O6-C5-O7	122.9
C3-O8-C9	115.7
O8-C9-O10	124.4
O8-C9-C11	110.6
O10-C9-C11	124.9
C9-C11-C12	110.8
C11-C12-Cl13	109.9

## C=C[C@H](CC(=O)O)OC(=O)CCOC

bond	length (Å)
C1=C2	1.331
C2-C3	1.495
C3-C4	1.513
C4-C5	1.505
C5=O6	1.201
C5-O7	1.349
C3-O8	1.447
O8-C9	1.348
C9=O10	1.202
C9-C11	1.507
C11-C12	1.509
C12-O13	1.409
O13-C14	1.408
C1-H15	1.081
C1-H16	1.080
C2-H17	1.085
C3-H18	1.088
C4-H19	1.092
C4-H20	1.089
O7-H21	0.966
C11-H22	1.087
C11-H23	1.092
C12-H24	1.096
C12-H25	1.095
C14-H26	1.086
C14-H27	1.094
C14-H28	1.095

angle	value (degrees)
C1-C2-C3	123.0
C2-C3-C4	112.2
C2-C3-O8	109.5
C4-C3-O8	105.2
C3-C4-C5	111.9
C4-C5-O6	125.5
C4-C5-O7	111.6
O6-C5-O7	122.9
C3-O8-C9	115.6
O8-C9-O10	124.0
O8-C9-C11	111.1
O10-C9-C11	124.8
C9-C11-C12	111.1
C11-C12-O13	107.4

## C=C[C@H](CC(=O)O)OC(=O)CO

bond	length (Å)
C1=C2	1.330
C2-C3	1.494
C3-C4	1.512
C4-C5	1.505
C5=O6	1.201
C5-O7	1.347
C3-O8	1.450
O8-C9	1.336
C9=O10	1.205
C9-C11	1.508
C11-O12	1.400
C1-H13	1.080
C1-H14	1.082
C2-H15	1.084
C3-H16	1.088
C4-H17	1.089
C4-H18	1.091
O7-H19	0.966
C11-H20	1.092
C11-H21	1.092
O12-H22	0.965

angle	value (degrees)
C1-C2-C3	122.8
C2-C3-C4	112.5
C2-C3-O8	109.4
C4-C3-O8	105.2
C3-C4-C5	111.9
C4-C5-O6	125.6
C4-C5-O7	111.4
O6-C5-O7	123.0
C3-O8-C9	115.9
O8-C9-O10	125.3
O8-C9-C11	111.7
O10-C9-C11	123.0
C9-C11-O12	110.7

## C=C[C@H](CC(=O)O)OC(=O)C[SiH3]

bond	length (Å)
C1=C2	1.331
C2-C3	1.495
C3-C4	1.513
C4-C5	1.505
C5=O6	1.202
C5-O7	1.347
C3-O8	1.444
O8-C9	1.353
C9=O10	1.203
C9-C11	1.493
C11-Si12	1.887
C1-H13	1.080
C1-H14	1.082
C2-H15	1.085
C3-H16	1.088
C4-H17	1.092
C4-H18	1.090
O7-H19	0.966
C11-H20	1.088
C11-H21	1.089
Si12-H22	1.473
Si12-H23	1.472
Si12-H24	1.476

angle	value (degrees)
C1-C2-C3	122.8
C2-C3-C4	112.5
C2-C3-O8	109.8
C4-C3-O8	105.1
C3-C4-C5	111.6
C4-C5-O6	125.7
C4-C5-O7	111.5
O6-C5-O7	122.8
C3-O8-C9	115.6
O8-C9-O10	123.8
O8-C9-C11	110.6
O10-C9-C11	125.5
C9-C11-Si12	111.3

## C=C[C@H](CC(=O)O)OC(=O)Cc1ccc(F)cc1

bond	length (Å)
C1=C2	1.331
C2-C3	1.493
C3-C4	1.520
C4-C5	1.508
C5=O6	1.204
C5-O7	1.342
C3-O8	1.448
O8-C9	1.348
C9=O10	1.202
C9-C11	1.510
C11-C12	1.510
C12:C13	1.392
C13:C14	1.391
C14:C15	1.382
C15-F16	1.345
C15:C17	1.384
C17:C18	1.390
C18:C12	1.395
C1-H19	1.082
C1-H20	1.080
C2-H21	1.084
C3-H22	1.088
C4-H23	1.088
C4-H24	1.090
O7-H25	0.967
C11-H26	1.090
C11-H27	1.088
C13-H28	1.082
C14-H29	1.080
C17-H30	1.080
C18-H31	1.082

angle	value (degrees)
C1-C2-C3	122.8
C2-C3-C4	113.1
C2-C3-O8	109.8
C4-C3-O8	104.4
C3-C4-C5	108.7
C4-C5-O6	124.1
C4-C5-O7	112.6
O6-C5-O7	123.2
C3-O8-C9	116.6
O8-C9-O10	124.4
O8-C9-C11	110.1
O10-C9-C11	125.4
C9-C11-C12	110.8
C11-C12-C13	121.0